## Enthalpies of isomers (calculated, gas phase, 298.15 K, ±1 kJ/mol)

### C12H14

| isomer | enthalpy above the lowest of these (kJ/mol) |
| --- | --- |
| C=Cc1cccc(/C=C/CC)c1 | 0 |
| C=Cc1cccc(/C=C\CC)c1 | 7 |

### C15H20O

| isomer | enthalpy above the lowest of these (kJ/mol) |
| --- | --- |
| CC(C)(C)/C=C/[C@@H]1C[C@@H]1Oc1ccccc1 | 0 |
| CC(C)(C)/C=C/[C@@H]1C[C@H]1Oc1ccccc1 | 0 |
| CC(C)(C)/C=C\[C@@H]1C[C@H]1Oc1ccccc1 | 13 |
| CC(C)(C)/C=C\[C@@H]1C[C@@H]1Oc1ccccc1 | 17 |